One bond to hydrogen stretched or pressed, calculated positions (Å) and forces (eV/Å, ±0.009). Atoms in the order of the SMILES, hydrogens last

molecule	bond	relaxed length (Å)	length (Å)	force on H, away from its neighbour (eV/Å)	energy above the relaxed shape (eV)
Clc1ccc([C@@H](c2ccccc2)[C@@H]2CO2)cc1	C14–H28	1.08	0.95	6.62	0.38
Cc1ccc(C(=O)/C=C/CO)cc1	C10–H22	1.09	1.00	3.58	0.14
C#CC[C@@H]1O[C@H]1C#N	C3–H11	1.09	1.42	-4.40	0.98

Clc1ccc([C@@H](c2ccccc2)[C@@H]2CO2)cc1

{"atoms": ["Cl", "C", "C", "C", "C", "C", "C", "C", "C", "C", "C", "C", "C", "C", "O", "C", "C", "H", "H", "H", "H", "H", "H", "H", "H", "H", "H", "H", "H", "H"],
 "positions": [[2.52, 3.17, -3.56], [1.68, 1.99, -2.61], [1.82, 0.64, -2.92], [1.14, -0.3, -2.15], [0.33, 0.09, -1.08], [-0.41, -0.95, -0.27], [-0.14, -0.8, 1.21], [1.07, -1.27, 1.74], [1.36, -1.12, 3.09], [0.46, -0.49, 3.93], [-0.74, -0.01, 3.42], [-1.04, -0.16, 2.07], [-1.89, -0.99, -0.58], [-2.46, -0.51, -1.83], [-2.59, 0.25, -0.62], [0.22, 1.45, -0.79], [0.88, 2.4, -1.55], [2.45, 0.34, -3.74], [1.24, -1.35, -2.39], [-0.02, -1.93, -0.57], [1.77, -1.75, 1.08], [2.3, -1.49, 3.47], [0.69, -0.37, 4.98], [-1.45, 0.48, 4.07], [-1.98, 0.21, 1.68], [-2.43, -1.77, -0.04], [-3.38, -0.94, -2.2], [-1.88, -0.12, -2.48], [-0.4, 1.76, 0.04], [0.79, 3.45, -1.32]],
 "forces": [[-0.01, -0.01, 0.01], [0.01, 0.0, 0.0], [0.01, 0.02, -0.02], [0.0, 0.02, 0.0], [0.0, -0.03, -0.02], [0.0, -0.01, -0.02], [0.0, 0.01, 0.03], [0.0, 0.01, 0.04], [0.01, -0.02, -0.04], [0.01, 0.01, 0.01], [-0.03, 0.01, 0.0], [0.03, -0.01, 0.01], [-0.07, 0.0, 0.07], [-3.92, -2.69, 4.25], [0.01, 0.02, 0.11], [-0.02, 0.01, 0.03], [0.02, 0.0, -0.02], [-0.01, 0.0, 0.02], [0.0, -0.01, 0.0], [0.0, 0.0, 0.0], [0.01, -0.01, -0.01], [-0.01, 0.0, 0.0], [0.0, 0.0, 0.0], [0.01, -0.01, -0.01], [-0.02, 0.01, -0.01], [0.0, 0.0, 0.01], [-0.03, -0.05, 0.08], [4.02, 2.73, -4.5], [0.01, 0.0, -0.01], [0.0, 0.01, 0.0]]}

Cc1ccc(C(=O)/C=C/CO)cc1

{"atoms": ["C", "C", "C", "C", "C", "C", "O", "C", "C", "C", "O", "C", "C", "H", "H", "H", "H", "H", "H", "H", "H", "H", "H", "H", "H"],
 "positions": [[0.13, -2.05, 4.07], [0.09, -1.59, 2.64], [0.23, -2.5, 1.59], [0.16, -2.08, 0.27], [-0.03, -0.73, -0.03], [-0.11, -0.34, -1.47], [-0.25, -1.2, -2.33], [-0.02, 1.09, -1.83], [-0.34, 1.5, -3.06], [-0.26, 2.91, -3.54], [0.31, 3.81, -2.61], [-0.16, 0.18, 1.01], [-0.11, -0.24, 2.33], [0.8, -2.9, 4.19], [0.45, -1.25, 4.74], [-0.87, -2.37, 4.39], [0.39, -3.55, 1.82], [0.26, -2.78, -0.54], [0.3, 1.81, -1.09], [-0.68, 0.76, -3.78], [-1.27, 3.28, -3.74], [0.24, 2.93, -4.41], [1.23, 3.57, -2.49], [-0.33, 1.23, 0.8], [-0.21, 0.48, 3.13]],
 "forces": [[0.03, 0.0, 0.01], [-0.01, 0.0, 0.0], [0.0, 0.01, 0.01], [0.0, -0.03, -0.01], [0.01, 0.03, 0.01], [0.0, -0.01, -0.01], [-0.01, 0.0, 0.0], [-0.01, 0.0, -0.03], [-0.03, -0.02, 0.13], [-1.7, -0.12, 2.88], [0.03, 0.05, 0.09], [0.0, -0.05, 0.01], [0.01, 0.0, -0.01], [-0.01, 0.01, 0.0], [-0.01, -0.01, -0.01], [-0.01, 0.0, 0.0], [0.0, 0.01, 0.0], [-0.01, 0.0, 0.0], [0.0, 0.01, 0.0], [0.0, -0.03, -0.02], [-0.07, 0.0, 0.06], [1.79, 0.1, -3.1], [0.0, 0.01, 0.0], [0.0, 0.03, 0.0], [0.0, 0.0, 0.01]]}

C#CC[C@@H]1O[C@H]1C#N

{"atoms": ["C", "C", "C", "C", "O", "C", "C", "N", "H", "H", "H", "H", "H"],
 "positions": [[-0.42, -2.77, 0.56], [-0.39, -1.83, -0.19], [-0.36, -0.66, -1.06], [-0.45, 0.61, -0.26], [-0.02, 1.79, -0.93], [0.77, 1.31, 0.16], [0.76, 2.12, 1.36], [0.77, 2.76, 2.32], [-0.45, -3.61, 1.22], [0.57, -0.65, -1.65], [-1.44, -0.71, -1.98], [-1.33, 0.74, 0.35], [1.74, 0.9, -0.11]],
 "forces": [[0.0, -0.04, 0.05], [-0.19, 0.2, -0.31], [-2.73, -0.18, -2.11], [-0.32, -0.07, -0.25], [0.02, -0.03, 0.04], [0.05, 0.01, -0.04], [0.0, -0.05, -0.02], [0.0, 0.02, 0.03], [0.01, 0.01, 0.0], [-0.24, -0.03, -0.21], [3.37, 0.15, 2.82], [0.01, -0.01, 0.01], [0.01, 0.01, -0.01]]}